**Calculated enthalpies of isomers (gas phase, 298.15 K)**

**C9H17NO3Si (±1 kJ/mol)**

isomer: relative enthalpy (kJ/mol)
- CC(=O)N/C(O)=C\C(=O)C[Si](C)(C)C: 0.0
- CC(=O)N/C(O)=C/C(=O)C[Si](C)(C)C: 4.9

**C10H16FN (±2 kJ/mol)**

- CC(C)[C@@]1(F)CCC[C@@H](C#N)C1: 0.0
- C=C[C@@]12CCC[C@]1(F)CCNC2: 84.0
- C#C[C@@H]1CC[C@@](C)(F)C[C@@H]1CN: 153.4
- C=C[C@@H](CF)N/C=C/C1CCC1: 253.8